## Heats of reaction, calculated (gas phase, 298.15 K, ±3 kJ/mol)

reaction	type	reaction enthalpy (kJ/mol)	ΔG (kJ/mol)
CC1C=CCC1 + Br (hydrogen bromide) ⇌ CC1CCC(Br)C1	addition of hydrogen bromide to the C=C bond	-68	-24
CC1C=CCC1 + O (water) ⇌ CC1CCC(O)C1	addition of water to the C=C bond	-37	9
CC1C=CCC1 + ClCl (chlorine) ⇌ CC1(Cl)C=CCC1 + Cl (hydrogen chloride)	chlorination of a saturated carbon	-141	-138
CC1C=CCC1 + ClCl (chlorine) ⇌ CC1C=CCC1Cl + Cl (hydrogen chloride)	chlorination of a saturated carbon	-131	-128
CC1C=CCC1 + O (water) ⇌ CC1CCCC1O	addition of water to the C=C bond	-36	9
CC1C=CCC1 + Cl (hydrogen chloride) ⇌ CC1CCC(Cl)C1	addition of hydrogen chloride to the C=C bond	-61	-16
CC1C=CCC1 + [H][H] (hydrogen) ⇌ CC1CCCC1 (methylcyclopentane)	hydrogenation of the C=C bond	-112	-77
CC1C=CCC1 + Cl (hydrogen chloride) ⇌ CC1CCCC1Cl	addition of hydrogen chloride to the C=C bond	-62	-17
CCC1=CCCC1 + Br (hydrogen bromide) ⇌ CCC1CCCC1Br	addition of hydrogen bromide to the C=C bond	-63	-16
CCC1=CCCC1 + Cl (hydrogen chloride) ⇌ CCC1CCCC1Cl	addition of hydrogen chloride to the C=C bond	-54	-9
CCC1=CCCC1 + BrBr (bromine) ⇌ CCC1(Br)CCCC1Br	addition of bromine to the C=C bond	-124	-74
CCC1=CCCC1 + Br (hydrogen bromide) ⇌ CCC1(Br)CCCC1	addition of hydrogen bromide to the C=C bond	-70	-23
CCC1=CCCC1 + [H][H] (hydrogen) ⇌ CCC1CCCC1 (ethylcyclopentane)	hydrogenation of the C=C bond	-102	-67
CCC1=CCCC1 + ClCl (chlorine) ⇌ CCC1=CCC(Cl)C1 + Cl (hydrogen chloride)	chlorination of a saturated carbon	-131	-128
CCC1=CCCC1 + Cl (hydrogen chloride) ⇌ CCC1(Cl)CCCC1	addition of hydrogen chloride to the C=C bond	-62	-16
CCC1=CCCC1 + O (water) ⇌ CCC1CCCC1O	addition of water to the C=C bond	-27	19
CN(C)C1=CCCC1F + ClCl (chlorine) ⇌ CN(C)C1=CC(Cl)CC1F + Cl (hydrogen chloride)	chlorination of a saturated carbon	-130	-129
CN(C)C1=CCCC1F + ClCl (chlorine) ⇌ CN(C)C1=CCC(Cl)C1F + Cl (hydrogen chloride)	chlorination of a saturated carbon	-122	-119
CN(C)C1=CCCC1F + BrBr (bromine) ⇌ CN(C)C1(Br)C(F)CCC1Br	addition of bromine to the C=C bond	-116	-68
CN(C)C1=CCCC1F + Br (hydrogen bromide) ⇌ CN(C)C1C(F)CCC1Br	addition of hydrogen bromide to the C=C bond	-41	6
CN(C)C1=CCCC1F + Cl (hydrogen chloride) ⇌ CN(C)C1(Cl)CCCC1F	addition of hydrogen chloride to the C=C bond	-60	-14
CN(C)C1=CCCC1F + [H][H] (hydrogen) ⇌ CN(C)C1CCCC1F	hydrogenation of the C=C bond	-87	-49
CN(C)C1=CCCC1F + O (water) ⇌ CN(C)C1C(O)CCC1F	addition of water to the C=C bond	-10	38
CN(C)C1=CCCC1F + O (water) ⇌ CN(C)C1(O)CCCC1F	addition of water to the C=C bond	-36	12
COC(=O)C1=CCCC1 + ClCl (chlorine) ⇌ COC(=O)C1=CC(Cl)CC1 + Cl (hydrogen chloride)	chlorination of a saturated carbon	-128	-125
COC(=O)C1=CCCC1 + Cl (hydrogen chloride) ⇌ COC(=O)C1(Cl)CCCC1	addition of hydrogen chloride to the C=C bond	-39	6
COC(=O)C1=CCCC1 + Br (hydrogen bromide) ⇌ COC(=O)C1CCCC1Br	addition of hydrogen bromide to the C=C bond	-56	-10
COC(=O)C1=CCCC1 + Cl (hydrogen chloride) ⇌ COC(=O)C1CCCC1Cl	addition of hydrogen chloride to the C=C bond	-48	-2
COC(=O)C1=CCCC1 + BrBr (bromine) ⇌ COC(=O)C1(Br)CCCC1Br	addition of bromine to the C=C bond	-101	-53
COC(=O)C1=CCCC1 + O (water) ⇌ CO (methanol) + O=C(O)C1=CCCC1	hydrolysis of the C(=O)-O bond	20	15
COC(=O)C1=CCCC1 + Br (hydrogen bromide) ⇌ COC(=O)C1(Br)CCCC1	addition of hydrogen bromide to the C=C bond	-49	-3
COC(=O)C1=CCCC1 + O (water) ⇌ COC(=O)C1CCCC1O	addition of water to the C=C bond	-36	13
COC(=O)C1C=CCC1 + ClCl (chlorine) ⇌ COC(=O)C1C=CCC1Cl + Cl (hydrogen chloride)	chlorination of a saturated carbon	-126	-124
COC(=O)C1C=CCC1 + Cl (hydrogen chloride) ⇌ COC(=O)C1CCC(Cl)C1	addition of hydrogen chloride to the C=C bond	-63	-17
COC(=O)C1C=CCC1 + C (methane) ⇌ CC1C=CCC1 + COC=O (methyl formate)	exchange of groups with methane	39	31
COC(=O)C1C=CCC1 + Br (hydrogen bromide) ⇌ COC(=O)C1CCCC1Br	addition of hydrogen bromide to the C=C bond	-66	-20
COC(=O)C1C=CCC1 + O (water) ⇌ CO (methanol) + O=C(O)C1C=CCC1	hydrolysis of the C(=O)-O bond	21	15
COC(=O)C1C=CCC1 + [H][H] (hydrogen) ⇌ COC(=O)C1CCCC1 (methoxycarbonylcyclopentane)	hydrogenation of the C=C bond	-113	-76
COC(=O)C1C=CCC1 + ClCl (chlorine) ⇌ COC(=O)C1(Cl)C=CCC1 + Cl (hydrogen chloride)	chlorination of a saturated carbon	-120	-117
COC(=O)C1C=CCC1 + O (water) ⇌ COC(=O)C1CCC(O)C1	addition of water to the C=C bond	-47	4
COC1=CCCC1SC + O (water) ⇌ COC1(O)CCCC1SC	addition of water to the C=C bond	-67	-20
COC1=CCCC1SC + [H][H] (hydrogen) ⇌ COC1CCCC1SC	hydrogenation of the C=C bond	-98	-61
COC1=CCCC1SC + Br (hydrogen bromide) ⇌ COC1(Br)CCCC1SC	addition of hydrogen bromide to the C=C bond	-64	-19
COC1=CCCC1SC + OO (hydrogen peroxide) ⇌ COC1=CCCC1S(C)=O + O (water)	oxidation of the sulfur atom with hydrogen peroxide	-223	-217
COC1=CCCC1SC + BrBr (bromine) ⇌ COC1(Br)C(Br)CCC1SC	addition of bromine to the C=C bond	-109	-60
COC1=CCCC1SC + Cl (hydrogen chloride) ⇌ COC1C(Cl)CCC1SC	addition of hydrogen chloride to the C=C bond	-40	5
COC1=CCCC1SC + ClCl (chlorine) ⇌ COC1=CCC(Cl)C1SC + Cl (hydrogen chloride)	chlorination of a saturated carbon	-124	-121
COC1=CCCC1SC + O (water) ⇌ COC1C(O)CCC1SC	addition of water to the C=C bond	-22	24